**Computed bonds broken and formed (gas phase, 298.15 K, bond dissociation enthalpies in kcal/mol, machine-learned potential, ±0.6 kcal/mol)**

CC(=O)OCC(=O)c1cccc(C(C)(C)C)c1 + methane, C → ethane, CC + CC(=O)OCC(=O)c1cccc(C(C)C)c1: ΔH 3.9 kcal/mol
  broken: C-C in CC(=O)OCC(=O)c1cccc(C(C)(C)C)c1 77.5, C-H in methane, C 104.7
  formed: C-C in ethane, CC 90.0, C-H in CC(=O)OCC(=O)c1cccc(C(C)C)c1 88.3

COC(=O)CN(C)C=CS + water, O → OC=CS + CNCC(=O)OC: ΔH 6.7 kcal/mol
  broken: C-N in COC(=O)CN(C)C=CS 97.5, O-H in water, O 118.6
  formed: C-O in OC=CS 112.0, N-H in CNCC(=O)OC 97.4

CC(=O)NCC(=O)NC[N+](=O)[O-] + methane, C → CC(=O)NCC(=O)N(C)C[N+](=O)[O-] + hydrogen, [H][H]: ΔH 21.0 kcal/mol
  broken: N-H in CC(=O)NCC(=O)NC[N+](=O)[O-] 115.8, C-H in methane, C 104.7
  formed: N-C in CC(=O)NCC(=O)N(C)C[N+](=O)[O-] 95.4, H-H in hydrogen, [H][H] 104.1

NCC(CCBr)Cc1ccccc1 + hydrogen fluoride, F → fluoromethylbenzene, FCc1ccccc1 + NCCCCBr: ΔH 14.7 kcal/mol
  broken: C-C in NCC(CCBr)Cc1ccccc1 76.6, F-H in hydrogen fluoride, F 136.3
  formed: C-F in fluoromethylbenzene, FCc1ccccc1 98.9, C-H in NCCCCBr 99.3